# Computed acidities of CN(C)c1nccnc1C(N)=O (gas phase, 298.15 K, machine-learned potential, ±2 kJ/mol)

| ion formed | atom | deprotonation enthalpy (kJ/mol) |
| --- | --- | --- |
| CN(C)c1nccnc1C([NH-])=O | N | 1501 |